Bond lengths and angles of C#CCO[SiH2]N (computed, isolated molecules, atoms numbered as in the SMILES, hydrogens last):

bond	length (Å)
C1#C2	1.205
C2-C3	1.467
C3-O4	1.412
O4-Si5	1.647
Si5-N6	1.699

angle	value (degrees)
C1-C2-C3	178.8
C2-C3-O4	113.1
C3-O4-Si5	123.4
O4-Si5-N6	114.5